Computed bonds broken and formed (gas phase, 298.15 K, bond dissociation enthalpies in kJ/mol, ±2 kJ/mol)

c1ccc(CCCC2CS2)cc1 + ammonia, N -> aniline, Nc1ccccc1 + CCCC1CS1; broken C-C in c1ccc(CCCC2CS2)cc1 430.7, N-H in ammonia, N 448.6; formed C-N in aniline, Nc1ccccc1 434.9, C-H in CCCC1CS1 424.6; ΔH 879.3 - 859.5 = 19.8 kJ/mol